# Heats of reaction (calculated, isolated molecules, 298.15 K, machine-learned potential, ±0.8 kcal/mol)

{"reaction": "C=CC1CC(OC(C)=O)CCC1C(=O)O + Cl ⇌ CC(=O)OC1CCC(C(=O)O)C(CCCl)C1", "delta_h_kcal_per_mol": -14.1, "gibbs_energy_of_reaction_kcal_per_mol": -2.5}
{"reaction": "C=CC1CC(OC(C)=O)CCC1C(=O)O + ClCl ⇌ C=CC1CC(OC(C)=O)C(Cl)CC1C(=O)O + Cl", "delta_h_kcal_per_mol": -30.3, "gibbs_energy_of_reaction_kcal_per_mol": -29.4}
{"reaction": "C=CC1CC(OC(C)=O)CCC1C(=O)O + ClCl ⇌ C=CC1CC(OC(C)=O)CC(Cl)C1C(=O)O + Cl", "delta_h_kcal_per_mol": -30.3, "gibbs_energy_of_reaction_kcal_per_mol": -29.6}
{"reaction": "C=CC1CC(OC(C)=O)CCC1C(=O)O + Cl ⇌ CC(=O)OC1CCC(C(=O)O)C(C(C)Cl)C1", "delta_h_kcal_per_mol": -15.5, "gibbs_energy_of_reaction_kcal_per_mol": -4.0}
{"reaction": "C=CC1CC(OC(C)=O)CCC1C(=O)O + O ⇌ C=CC1CC(O)CCC1C(=O)O + CC(=O)O", "delta_h_kcal_per_mol": 4.6, "gibbs_energy_of_reaction_kcal_per_mol": 3.4}
{"reaction": "C=CC1CC(OC(C)=O)CCC1C(=O)O + CN ⇌ C=CC1CC(OC(C)=O)CCC1C(=O)NC + O", "delta_h_kcal_per_mol": -7.0, "gibbs_energy_of_reaction_kcal_per_mol": -6.4}
{"reaction": "C=CC1CC(OC(C)=O)CCC1C(=O)O + C=CC=C ⇌ CC(=O)OC1CCC(C(=O)O)C(C2CC=CCC2)C1", "delta_h_kcal_per_mol": -38.5, "gibbs_energy_of_reaction_kcal_per_mol": -23.2}
{"reaction": "C=CC1CC(OC(C)=O)CCC1C(=O)O + [H][H] ⇌ CCC1CC(OC(C)=O)CCC1C(=O)O", "delta_h_kcal_per_mol": -29.2, "gibbs_energy_of_reaction_kcal_per_mol": -20.2}
{"reaction": "CC(CS)C1CC1 + C ⇌ CCC1CC1 + CCS", "delta_h_kcal_per_mol": 4.9, "gibbs_energy_of_reaction_kcal_per_mol": 2.6}
{"reaction": "CC(CS)C1CC1 + [H][H] ⇌ CCCC(C)CS", "delta_h_kcal_per_mol": -35.2, "gibbs_energy_of_reaction_kcal_per_mol": -27.5}
{"reaction": "CC(CS)C1CC1 + ClCl ⇌ CC(Cl)(CS)C1CC1 + Cl", "delta_h_kcal_per_mol": -32.6, "gibbs_energy_of_reaction_kcal_per_mol": -31.4}
{"reaction": "CC(CS)C1CC1 + [H][H] ⇌ CC(C)C(C)CS", "delta_h_kcal_per_mol": -35.8, "gibbs_energy_of_reaction_kcal_per_mol": -27.5}
{"reaction": "CC(CS)C1CC1 + ClCl ⇌ CC(C(S)Cl)C1CC1 + Cl", "delta_h_kcal_per_mol": -28.8, "gibbs_energy_of_reaction_kcal_per_mol": -28.1}